Computed geometry (isolated molecules, Å, at the energy minimum):

**C=Cc1sc(C#CN2CCc3csc(/C=N/O)c32)c(Br)c1/C=N/O, C16H12BrN3O2S2**

Rotational constants (GHz): 0.317, 0.091, 0.071

36
C=Cc1sc(C#CN2CCc3csc(/C=N/O)c32)c(Br)c1/C=N/O
H 0.27 -1.67 -3.74
H 0.55 -4.65 3.35
N 1.02 -0.04 -2.63
C -0.03 -4.32 4.20
C 0.62 -0.29 -1.39
H -1.11 -2.79 5.15
C 1.66 -0.44 -4.90
O -1.99 0.38 6.50
C 0.30 2.39 -3.04
H 2.75 -0.42 -4.97
H 1.27 -0.95 -5.78
C -1.39 -0.04 4.43
C -0.59 -0.09 2.05
C 1.21 -1.14 -3.60
N -0.55 4.12 -1.68
Br -0.95 1.72 1.73
H 1.95 -1.84 -3.21
S 0.28 3.35 -4.49
H -1.89 -0.06 7.35
C -0.46 -2.09 3.23
C -0.14 2.91 -1.77
H 1.07 2.22 -6.51
C 0.77 1.14 -3.35
H -0.16 -5.02 5.01
C -0.57 -3.10 4.27
O -0.93 4.41 -0.36
C 0.90 2.06 -5.45
H -0.11 2.26 -0.90
N -1.37 -0.51 5.62
H -1.21 5.32 -0.42
C -0.83 -0.75 3.29
S 0.15 -2.50 1.67
C -0.06 -0.89 1.07
C 1.11 0.95 -4.71
C 0.29 -0.56 -0.25
H -1.84 0.93 4.25

**C=Cc1sc(C#CN2CCc3csc(/C=N\O)c32)c(Br)c1/C=N/O, C16H12BrN3O2S2**

Rotational constants (GHz): 0.325, 0.088, 0.070

36
C=Cc1sc(C#CN2CCc3csc(/C=N\O)c32)c(Br)c1/C=N/O
H 6.39 -2.44 -0.42
C -3.51 3.09 0.54
H -5.85 1.47 0.34
S 5.46 -0.44 0.62
H 3.98 -3.84 -2.10
C -6.08 -0.45 -0.48
N 3.32 1.85 1.70
H 4.86 2.72 2.29
C 5.46 -1.94 -0.21
C -3.91 0.64 -0.02
O 4.71 1.89 1.83
C 3.22 -1.42 -0.08
H 1.99 -2.58 -2.41
Br -0.30 2.57 0.47
C 2.94 0.78 1.10
C -1.71 1.37 0.17
O -4.82 4.84 0.72
H -5.72 5.06 0.46
C -0.25 -0.62 -0.24
H -7.16 -0.43 -0.44
C -1.48 0.05 -0.12
H -5.62 -1.34 -0.89
C 2.09 -2.99 -1.40
C 0.81 -1.20 -0.32
S -2.98 -0.78 -0.31
C 3.52 -3.52 -1.17
C -5.36 0.59 -0.04
C 4.20 -2.34 -0.52
H 1.32 -3.73 -1.23
H -2.78 3.76 0.98
C 3.72 -0.31 0.57
H 1.86 0.72 0.98
H 3.50 -4.37 -0.49
N -4.69 3.51 0.30
N 1.95 -1.89 -0.42
C -3.09 1.73 0.23

**C=Cc1sc([P@](C)CC(F)(F)F)cc1C(=O)C[P@](C)CNN, C13H19F3N2OP2S**

Rotational constants (GHz): 0.377, 0.094, 0.082

41
C=Cc1sc([P@](C)CC(F)(F)F)cc1C(=O)C[P@](C)CNN
H -2.44 -2.65 2.40
H -4.78 -1.05 0.97
C -1.29 -1.82 -0.21
C -3.94 -4.10 2.04
C 1.05 1.63 1.02
H -1.16 0.08 0.80
H 1.86 2.07 1.59
H 0.28 1.28 1.70
C -2.74 -3.32 1.59
O 2.73 0.63 -0.30
H -3.22 -0.45 1.55
H 1.86 -3.69 -2.68
C 2.41 -2.00 -1.51
H 0.51 1.69 -2.02
N 2.69 4.39 0.47
C 1.60 0.54 0.15
F -5.01 -3.31 2.21
H 4.62 4.09 0.19
H -3.76 -0.08 -0.10
H 2.59 2.88 -0.96
C 0.71 -0.60 -0.18
C -0.23 2.31 -1.52
F -3.71 -4.71 3.21
C 1.10 -1.71 -0.93
C -0.65 -0.69 0.22
C 1.98 3.72 -0.61
C -3.75 -0.84 0.68
P -3.01 -2.37 0.01
S -0.21 -2.80 -1.13
F -4.28 -5.05 1.16
H 3.63 -3.19 -2.74
H -1.12 1.70 -1.32
P 0.37 3.08 0.04
C 2.64 -3.02 -2.36
H -1.93 -4.03 1.42
N 3.98 4.86 0.10
H 3.99 5.14 -0.88
H 3.20 -1.33 -1.22
H -0.53 3.12 -2.19
H 2.17 5.19 0.79
H 1.77 4.38 -1.46

**C=Cc1sc(S(N)(=O)=O)cc1/N=C/c1ccccc1, C13H12N2O2S2**

Rotational constants (GHz): 0.705, 0.133, 0.118

31
C=Cc1sc(S(N)(=O)=O)cc1/N=C/c1ccccc1
C -1.25 -0.15 -0.27
C 1.02 -0.02 0.04
C 3.24 -0.61 -0.10
N -0.18 0.52 -0.44
C -3.69 -0.45 -0.48
O 4.73 -0.64 -2.16
H -3.57 -1.43 -0.02
C -4.95 -0.01 -0.86
C -3.97 2.05 -1.66
C 1.23 -0.52 1.32
H 6.53 0.03 0.37
S 2.86 -1.05 1.52
C -5.09 1.24 -1.45
C 2.19 -0.06 -0.76
H 5.93 1.09 -0.80
C 0.45 -1.24 3.56
S 4.84 -0.85 -0.76
C 0.29 -0.55 2.43
H 2.23 0.28 -1.79
H -0.29 -1.18 4.35
H -1.83 2.22 -1.43
C -2.71 1.61 -1.28
N 5.72 0.38 -0.11
H -0.60 0.06 2.29
H -1.23 -1.15 0.18
H 1.31 -1.87 3.73
H -6.07 1.59 -1.74
H -4.08 3.02 -2.11
O 5.36 -2.05 -0.19
H -5.81 -0.63 -0.69
C -2.56 0.35 -0.69

**C=Cc1scc(B(O)OC(N)=O)c1NC(=O)c1ccno1, C11H10BN3O5S**

Rotational constants (GHz): 0.337, 0.244, 0.146

31
C=Cc1scc(B(O)OC(N)=O)c1NC(=O)c1ccno1
H 3.05 -1.31 -0.75
N -3.77 0.45 0.04
C 3.48 -0.33 -0.88
C 2.60 0.78 -0.57
O -1.72 -1.96 0.04
H -0.54 -0.20 -0.54
C -0.55 -2.36 0.58
H 1.49 4.11 -0.17
H -2.15 3.80 0.32
S 3.19 2.41 -0.53
O 1.67 -1.77 1.04
C 0.64 -1.47 0.47
C 1.24 0.78 -0.34
H -2.64 -4.71 1.32
C -3.10 1.61 0.11
H -3.29 -0.42 -0.02
O -1.77 1.41 -0.04
C 4.74 -0.21 -1.31
N -2.69 -2.92 0.31
B -0.83 2.46 0.03
C 0.66 2.08 -0.18
H 5.33 -1.09 -1.53
O -1.18 3.74 0.24
H 5.21 0.75 -1.46
H 0.04 -4.11 1.73
C 1.63 3.05 -0.27
N 0.42 -0.37 -0.29
O -3.61 2.70 0.28
C -0.71 -3.55 1.20
C -2.08 -3.85 0.99
H -4.76 0.47 0.18